## Enthalpies of isomers, calculated (isolated molecules, 298.15 K)

### C10H19N (±0.2 kcal/mol)

isomer: ΔH relative to the lowest isomer listed (kcal/mol)
CC(C)(C)/C=C(/CN)C1CC1: 0.4
CC(C)(C)/C=C(\CN)C1CC1: 0.0

### C8H16BNO2 (±0.5 kcal/mol)

C[C@@H]1CC[C@@]2(B(O)O)NC[C@H]2C1: 37.1
OB(O)[C@@H]1CC[C@@H]2CCN[C@@H]2C1: 21.7
OB(O)[C@@]12CCCC[C@H]1NCC2: 18.9
C[C@@H]1CN(B(O)O)[C@H]2CCC[C@@H]12: 0.0

### C12H15N3OS (±0.3 kcal/mol)

O=C(N[C@@H]1C[C@@H]2SCC[C@H]2N1)c1cccnc1: 10.9
O=C(N[C@@H]1C[C@H]2SCC[C@@H]2N1)c1cccnc1: 9.6
O=C(N[C@@H]1C[C@@H]2SCC[C@@H]2N1)c1cccnc1: 2.8
O=C(N[C@@H]1C[C@H]2SCC[C@H]2N1)c1cccnc1: 0.0

### C13H19N3O2 (±0.8 kcal/mol)

CCc1ncnc([C@@H](C)C2CCCC2)c1[N+](=O)[O-]: 16.6
ONc1cc(C[C@@H]2CN[C@H]3CCCO[C@@H]23)ccn1: 0.0